Calculated bond dissociation enthalpies (gas phase, 298.15 K, ±2 kJ/mol)

**NC(=O)COC(=O)C(N)Cl**

| bond | radicals formed | bond dissociation enthalpy (kJ/mol) |
| --- | --- | --- |
| N-H | [NH]C(=O)COC(=O)C(N)Cl + [H] (hydrogen atom) | 480.8 |
| N-H | [NH]C(Cl)C(=O)OCC(N)=O + [H] (hydrogen atom) | 449.3 |
| C-N | [NH2] (amino radical) + NC(Cl)C(=O)OC[C]=O | 426.0 |
| C-O | NC(=O)C[O] + NC(Cl)[C]=O | 420.6 |
| C-H | NC(=O)[CH]OC(=O)C(N)Cl + [H] (hydrogen atom) | 397.9 |
| C-O | [CH2]C(N)=O + NC(Cl)C([O])=O | 373.4 |
| C-C | NC(=O)CO[C]=O + N[CH]Cl | 370.7 |
| C-C | N[C]=O + [CH2]OC(=O)C(N)Cl | 366.0 |
| C-H | N[C](Cl)C(=O)OCC(N)=O + [H] (hydrogen atom) | 358.3 |
| C-N | NC(=O)COC(=O)[CH]Cl + [NH2] (amino radical) | 357.0 |
| C-Cl | N[CH]C(=O)OCC(N)=O + [Cl] (chlorine atom) | 281.1 |

**NC(=O)COC(=O)C(N)c1ccccc1**

| bond | radicals formed | bond dissociation enthalpy (kJ/mol) |
| --- | --- | --- |
| N-H | [NH]C(=O)COC(=O)C(N)c1ccccc1 + [H] (hydrogen atom) | 481.4 |
| C-H | NC(=O)COC(=O)C(N)c1[c]cccc1 + [H] (hydrogen atom) | 473.9 |
| C-H | NC(=O)COC(=O)C(N)c1cc[c]cc1 + [H] (hydrogen atom) | 473.6 |
| C-H | NC(=O)COC(=O)C(N)c1c[c]ccc1 + [H] (hydrogen atom) | 472.4 |
| N-H | [NH]C(C(=O)OCC(N)=O)c1ccccc1 + [H] (hydrogen atom) | 426.2 |
| C-N | [NH2] (amino radical) + NC(C(=O)OC[C]=O)c1ccccc1 | 425.8 |
| C-O | NC(=O)C[O] + NC([C]=O)c1ccccc1 | 417.8 |
| C-H | NC(=O)[CH]OC(=O)C(N)c1ccccc1 + [H] (hydrogen atom) | 396.0 |
| C-C | N[C]=O + [CH2]OC(=O)C(N)c1ccccc1 | 367.4 |
| C-O | [CH2]C(N)=O + NC(C([O])=O)c1ccccc1 | 363.5 |
| C-C | N[CH]C(=O)OCC(N)=O + [c]1ccccc1 (phenyl radical) | 349.9 |
| C-C | NC(=O)CO[C]=O + N[CH]c1ccccc1 | 318.3 |
| C-H | N[C](C(=O)OCC(N)=O)c1ccccc1 + [H] (hydrogen atom) | 317.4 |
| C-N | NC(=O)COC(=O)[CH]c1ccccc1 + [NH2] (amino radical) | 301.5 |

**NC(Br)C(=O)OCC(F)(F)F**

| bond | radicals formed | bond dissociation enthalpy (kJ/mol) |
| --- | --- | --- |
| C-F | NC(Br)C(=O)OC[C](F)F + [F] (fluorine atom) | 529.9 |
| N-H | [NH]C(Br)C(=O)OCC(F)(F)F + [H] (hydrogen atom) | 439.4 |
| C-O | NC(Br)[C]=O + [O]CC(F)(F)F | 421.3 |
| C-H | NC(Br)C(=O)O[CH]C(F)(F)F + [H] (hydrogen atom) | 421.0 |
| C-C | [CH2]OC(=O)C(N)Br + F[C](F)F | 401.9 |
| C-O | NC(Br)C([O])=O + [CH2]C(F)(F)F | 378.3 |
| C-C | N[CH]Br + O=[C]OCC(F)(F)F | 374.8 |
| C-H | N[C](Br)C(=O)OCC(F)(F)F + [H] (hydrogen atom) | 361.7 |
| C-N | [NH2] (amino radical) + O=C([CH]Br)OCC(F)(F)F | 355.3 |
| C-Br | N[CH]C(=O)OCC(F)(F)F + [Br] (bromine atom) | 217.3 |

**NC(Br)C(=O)OCC=O**

| bond | radicals formed | bond dissociation enthalpy (kJ/mol) |
| --- | --- | --- |
| N-H | [NH]C(Br)C(=O)OCC=O + [H] (hydrogen atom) | 439.7 |
| C-O | NC(Br)[C]=O + [O]CC=O | 423.3 |
| C-H | NC(Br)C(=O)O[CH]C=O + [H] (hydrogen atom) | 377.9 |
| C-H | NC(Br)C(=O)OC[C]=O + [H] (hydrogen atom) | 377.4 |
| C-C | N[CH]Br + O=[C]OCC=O | 376.9 |
| C-H | N[C](Br)C(=O)OCC=O + [H] (hydrogen atom) | 364.6 |
| C-N | [NH2] (amino radical) + O=CCOC(=O)[CH]Br | 357.6 |
| C-O | NC(Br)C([O])=O + [CH2]C=O | 347.3 |
| C-C | [CH2]OC(=O)C(N)Br + [CH]=O (formyl radical) | 338.9 |
| C-Br | N[CH]C(=O)OCC=O + [Br] (bromine atom) | 219.7 |

**NC(Br)C(=O)OCCc1ccccc1**

| bond | radicals formed | bond dissociation enthalpy (kJ/mol) |
| --- | --- | --- |
| C-H | NC(Br)C(=O)OCCc1cc[c]cc1 + [H] (hydrogen atom) | 472.1 |
| C-H | NC(Br)C(=O)OCCc1c[c]ccc1 + [H] (hydrogen atom) | 470.8 |
| C-H | NC(Br)C(=O)OCCc1[c]cccc1 + [H] (hydrogen atom) | 469.5 |
| N-H | [NH]C(Br)C(=O)OCCc1ccccc1 + [H] (hydrogen atom) | 438.7 |
| C-C | [CH2]COC(=O)C(N)Br + [c]1ccccc1 (phenyl radical) | 435.9 |
| C-O | NC(Br)[C]=O + [O]CCc1ccccc1 | 428.3 |
| C-H | NC(Br)C(=O)O[CH]Cc1ccccc1 + [H] (hydrogen atom) | 415.1 |
| C-O | NC(Br)C([O])=O + [CH2]Cc1ccccc1 | 394.4 |
| C-C | N[CH]Br + O=[C]OCCc1ccccc1 | 372.8 |
| C-H | NC(Br)C(=O)OC[CH]c1ccccc1 + [H] (hydrogen atom) | 372.4 |
| C-H | N[C](Br)C(=O)OCCc1ccccc1 + [H] (hydrogen atom) | 368.0 |
| C-N | [NH2] (amino radical) + O=C([CH]Br)OCCc1ccccc1 | 358.6 |
| C-C | [CH2]OC(=O)C(N)Br + [CH2]c1ccccc1 (benzyl radical) | 330.1 |
| C-Br | N[CH]C(=O)OCCc1ccccc1 + [Br] (bromine atom) | 225.5 |

**NC(Br)C(=O)OCF**

| bond | radicals formed | bond dissociation enthalpy (kJ/mol) |
| --- | --- | --- |
| C-F | [CH2]OC(=O)C(N)Br + [F] (fluorine atom) | 480.2 |
| N-H | [NH]C(Br)C(=O)OCF + [H] (hydrogen atom) | 439.1 |
| C-H | NC(Br)C(=O)O[CH]F + [H] (hydrogen atom) | 427.1 |
| C-O | NC(Br)C([O])=O + [CH2]F | 404.2 |
| C-O | NC(Br)[C]=O + [O]CF | 399.8 |
| C-C | N[CH]Br + O=[C]OCF | 369.2 |
| C-H | N[C](Br)C(=O)OCF + [H] (hydrogen atom) | 356.2 |
| C-N | [NH2] (amino radical) + O=C([CH]Br)OCF | 355.1 |
| C-Br | N[CH]C(=O)OCF + [Br] (bromine atom) | 216.8 |

**NC(Br)C(=O)OCO**

| bond | radicals formed | bond dissociation enthalpy (kJ/mol) |
| --- | --- | --- |
| O-H | NC(Br)C(=O)OC[O] + [H] (hydrogen atom) | 450.1 |
| N-H | [NH]C(Br)C(=O)OCO + [H] (hydrogen atom) | 438.7 |
| C-O | [CH2]OC(=O)C(N)Br + [OH] (hydroxyl radical) | 422.1 |
| C-O | NC(Br)[C]=O + [O]CO | 420.3 |
| C-H | NC(Br)C(=O)O[CH]O + [H] (hydrogen atom) | 412.9 |
| C-O | NC(Br)C([O])=O + [CH2]O | 402.4 |
| C-C | N[CH]Br + O=[C]OCO | 374.1 |
| C-H | N[C](Br)C(=O)OCO + [H] (hydrogen atom) | 358.0 |
| C-N | [NH2] (amino radical) + O=C([CH]Br)OCO | 356.0 |
| C-Br | N[CH]C(=O)OCO + [Br] (bromine atom) | 219.6 |

**NC(Br)C(=O)OCS**

| bond | radicals formed | bond dissociation enthalpy (kJ/mol) |
| --- | --- | --- |
| N-H | [NH]C(Br)C(=O)OCS + [H] (hydrogen atom) | 442.3 |
| C-O | NC(Br)[C]=O + [O]CS | 421.1 |
| C-H | NC(Br)C(=O)O[CH]S + [H] (hydrogen atom) | 405.5 |
| C-C | N[CH]Br + O=[C]OCS | 372.9 |
| S-H | NC(Br)C(=O)OC[S] + [H] (hydrogen atom) | 368.0 |
| C-H | N[C](Br)C(=O)OCS + [H] (hydrogen atom) | 367.8 |
| C-O | NC(Br)C([O])=O + [CH2]S | 360.7 |
| C-N | [NH2] (amino radical) + O=C([CH]Br)OCS | 355.5 |
| C-S | [CH2]OC(=O)C(N)Br + [SH] (sulfanyl radical) | 312.3 |
| C-Br | N[CH]C(=O)OCS + [Br] (bromine atom) | 219.9 |